# Geometry and vibrations (calculated, gas phase, Å, at the energy minimum)

## O[C@@H]1C=C[C@@H](c2cccs2)C=C1, C10H10OS

22
O[C@@H]1C=C[C@@H](c2cccs2)C=C1
O 1.41 1.86 -3.23
C 0.52 1.58 -2.14
C 1.22 1.76 -0.83
C 1.27 0.83 0.12
C 0.61 -0.51 0.00
C -0.38 -0.74 1.12
C -0.35 -1.70 2.09
C -1.44 -1.61 2.99
C -2.29 -0.59 2.69
S -1.76 0.28 1.31
C -0.04 -0.72 -1.34
C -0.09 0.22 -2.29
H 2.12 1.22 -3.18
H -0.26 2.34 -2.25
H 1.71 2.72 -0.68
H 1.79 1.02 1.05
H 1.37 -1.29 0.14
H 0.44 -2.43 2.16
H -1.60 -2.28 3.83
H -3.19 -0.30 3.19
H -0.49 -1.68 -1.51
H -0.57 0.02 -3.23

Frequencies (harmonic, cm-1): 18, 39, 98, 128, 245, 248, 329, 349, 371, 466, 470, 533, 569, 572, 603, 660, 704, 710, 755, 765, 810, 840, 872, 881, 912, 920, 966, 991, 1005, 1026, 1060, 1064, 1099, 1122, 1179, 1189, 1217, 1222, 1249, 1302, 1341, 1372, 1396, 1410, 1413, 1445, 1481, 1575, 1683, 1725, 3006, 3048, 3161, 3162, 3182, 3184, 3204, 3223, 3253, 3815
Zero-point energy: 458 kJ/mol
Entropy at 298.15 K (vibrations below 60 cm^-1 counted as 60): 425.4 J/(mol K)
Rotational constants (GHz): 2.330, 0.461, 0.449

## OC[C@@H]1C=C[C@@H](C(F)F)C=C1, C8H10F2O

21
OC[C@@H]1C=C[C@@H](C(F)F)C=C1
O -2.30 1.37 -1.08
C -1.59 2.11 -0.11
C -0.35 1.37 0.41
C 0.61 1.09 -0.70
C 1.03 -0.13 -1.04
C 0.60 -1.38 -0.32
C 1.82 -2.10 0.23
F 2.66 -2.43 -0.78
F 1.45 -3.26 0.83
C -0.37 -1.10 0.79
C -0.76 0.12 1.13
H -2.44 0.48 -0.73
H -1.29 3.04 -0.60
H -2.23 2.37 0.74
H 0.12 2.05 1.13
H 0.95 1.94 -1.27
H 1.71 -0.26 -1.87
H 0.16 -2.08 -1.03
H 2.38 -1.51 0.96
H -0.73 -1.96 1.35
H -1.46 0.25 1.95

Frequencies (harmonic, cm-1): 31, 80, 106, 125, 169, 268, 294, 331, 345, 419, 469, 484, 530, 585, 594, 679, 750, 760, 874, 923, 930, 950, 1001, 1006, 1022, 1053, 1089, 1110, 1119, 1126, 1158, 1186, 1209, 1226, 1274, 1286, 1349, 1366, 1384, 1398, 1418, 1421, 1427, 1452, 1517, 1687, 1735, 2996, 3010, 3019, 3098, 3098, 3149, 3161, 3185, 3191, 3808
Zero-point energy: 445 kJ/mol
Entropy at 298.15 K (vibrations below 60 cm^-1 counted as 60): 419.8 J/(mol K)
Rotational constants (GHz): 2.574, 0.595, 0.540

## OC[C@@H]1C=C[C@H](C2CCC2)C=C1, C11H16O

28
OC[C@@H]1C=C[C@H](C2CCC2)C=C1
O -0.84 2.82 0.42
C -1.75 2.79 -0.67
C -1.76 1.43 -1.39
C -2.24 0.34 -0.48
C -1.48 -0.68 -0.09
C -0.05 -0.86 -0.50
C 0.87 -0.81 0.72
C 2.36 -1.20 0.54
C 2.29 -1.88 1.92
C 0.76 -1.93 1.77
C 0.37 0.14 -1.53
C -0.40 1.15 -1.94
H -0.02 2.42 0.12
H -2.73 3.00 -0.25
H -1.51 3.57 -1.39
H -2.47 1.54 -2.22
H -3.26 0.42 -0.11
H -1.89 -1.42 0.59
H 0.07 -1.87 -0.93
H 0.78 0.16 1.20
H 3.08 -0.40 0.40
H 2.47 -1.93 -0.26
H 2.82 -2.82 2.05
H 2.59 -1.20 2.72
H 0.15 -1.75 2.66
H 0.44 -2.87 1.31
H 1.36 0.01 -1.96
H -0.03 1.83 -2.70

Frequencies (harmonic, cm-1): 28, 73, 104, 115, 159, 168, 270, 282, 322, 348, 371, 432, 494, 560, 580, 589, 684, 743, 751, 788, 818, 873, 902, 911, 928, 939, 945, 962, 990, 997, 1005, 1020, 1028, 1081, 1111, 1116, 1125, 1157, 1185, 1203, 1209, 1220, 1229, 1258, 1264, 1270, 1277, 1293, 1299, 1358, 1368, 1374, 1393, 1419, 1428, 1451, 1482, 1490, 1516, 1517, 1682, 1730, 2974, 2995, 3008, 3043, 3046, 3052, 3070, 3095, 3112, 3116, 3132, 3140, 3148, 3163, 3170, 3793
Zero-point energy: 650 kJ/mol
Entropy at 298.15 K (vibrations below 60 cm^-1 counted as 60): 440.4 J/(mol K)
Rotational constants (GHz): 1.825, 0.543, 0.537

## OC[C@@H]1C=C[C@@H](CF)C=C1, C8H11FO

21
OC[C@@H]1C=C[C@@H](CF)C=C1
O -0.22 1.64 -2.36
C -1.01 0.46 -2.39
C -0.83 -0.40 -1.14
C -1.31 0.35 0.07
C -0.55 0.63 1.13
C 0.87 0.16 1.27
C 1.02 -0.71 2.51
F 0.72 0.02 3.65
C 1.35 -0.60 0.07
C 0.59 -0.86 -0.99
H -0.35 2.05 -1.50
H -0.69 -0.09 -3.27
H -2.07 0.71 -2.51
H -1.48 -1.28 -1.29
H -2.34 0.69 0.05
H -0.96 1.18 1.96
H 1.52 1.03 1.43
H 2.05 -1.07 2.61
H 0.34 -1.56 2.47
H 2.37 -0.94 0.09
H 1.01 -1.40 -1.83

Frequencies (harmonic, cm-1): 33, 105, 114, 149, 190, 287, 297, 343, 394, 445, 490, 535, 583, 685, 744, 763, 841, 876, 928, 939, 985, 1000, 1013, 1024, 1055, 1084, 1118, 1123, 1133, 1186, 1209, 1224, 1260, 1276, 1305, 1360, 1374, 1392, 1413, 1427, 1428, 1453, 1517, 1518, 1685, 1734, 2994, 3008, 3010, 3054, 3095, 3114, 3147, 3150, 3171, 3181, 3803
Zero-point energy: 465 kJ/mol
Entropy at 298.15 K (vibrations below 60 cm^-1 counted as 60): 403.9 J/(mol K)
Rotational constants (GHz): 3.098, 0.732, 0.680

## OC[C@@H]1C=C[C@H](F)C=C1, C7H9FO

18
OC[C@@H]1C=C[C@H](F)C=C1
O 0.83 -2.14 0.61
C 1.73 -1.07 0.49
C 1.04 0.26 0.16
C 0.03 0.61 1.21
C -1.26 0.83 0.96
C -1.84 0.77 -0.41
F -2.88 -0.17 -0.42
C -0.85 0.39 -1.46
C 0.44 0.19 -1.21
H 0.21 -2.10 -0.12
H 2.24 -0.99 1.46
H 2.49 -1.27 -0.27
H 1.83 1.02 0.16
H 0.39 0.65 2.23
H -1.95 1.06 1.76
H -2.32 1.72 -0.67
H -1.24 0.30 -2.47
H 1.11 -0.07 -2.02

Frequencies (harmonic, cm-1): 38, 115, 162, 267, 288, 311, 339, 447, 487, 552, 578, 683, 749, 757, 874, 926, 935, 950, 995, 1001, 1012, 1037, 1069, 1121, 1129, 1183, 1206, 1220, 1266, 1346, 1358, 1375, 1405, 1427, 1436, 1454, 1521, 1690, 1734, 2999, 3011, 3042, 3097, 3153, 3163, 3186, 3190, 3808
Zero-point energy: 389 kJ/mol
Entropy at 298.15 K (vibrations below 60 cm^-1 counted as 60): 376.1 J/(mol K)
Rotational constants (GHz): 2.765, 1.171, 1.148

## OCC[C@@H]1C=C[C@@H](C(F)(F)F)C=C1, C9H11F3O

24
OCC[C@@H]1C=C[C@@H](C(F)(F)F)C=C1
O 2.41 0.09 1.63
C 1.63 1.27 1.69
C 0.20 1.03 2.15
C -0.70 0.33 1.11
C -0.24 -1.06 0.80
C 0.03 -1.51 -0.43
C -0.11 -0.66 -1.66
C -1.04 -1.33 -2.66
F -2.28 -1.47 -2.18
F -0.60 -2.55 -2.99
F -1.13 -0.62 -3.79
C -0.59 0.73 -1.36
C -0.85 1.16 -0.12
H 2.02 -0.49 0.97
H 1.63 1.78 0.72
H 2.14 1.92 2.40
H -0.25 1.99 2.39
H 0.22 0.44 3.07
H -1.69 0.24 1.58
H -0.11 -1.73 1.64
H 0.36 -2.53 -0.58
H 0.84 -0.61 -2.19
H -0.72 1.40 -2.20
H -1.18 2.18 0.02

Frequencies (harmonic, cm-1): 27, 50, 75, 108, 128, 188, 250, 279, 319, 361, 388, 405, 437, 454, 508, 560, 574, 591, 599, 699, 748, 759, 822, 882, 898, 921, 931, 977, 990, 1006, 1015, 1059, 1075, 1118, 1133, 1158, 1190, 1194, 1205, 1228, 1240, 1300, 1306, 1355, 1363, 1381, 1387, 1402, 1421, 1435, 1449, 1478, 1514, 1687, 1736, 2997, 3016, 3021, 3032, 3084, 3104, 3155, 3160, 3186, 3189, 3820
Zero-point energy: 500 kJ/mol
Entropy at 298.15 K (vibrations below 60 cm^-1 counted as 60): 456.0 J/(mol K)
Rotational constants (GHz): 1.732, 0.434, 0.413